**Binding of pairs of molecules, calculated (isolated molecules, best geometry found, against the relaxed molecules far apart, ±0.1 kcal/mol)**

| pair | binding energy (kcal/mol) |
| --- | --- |
| C/N=C/Br with C=O | 4.4 |
| CC(=O)OCN with N | 4.7 |
| CSCCl with CNC(C)=O | 6.1 |
| S=C=NCS with COC | 6.3 |